**Conformers, computed (isolated molecules, atoms numbered as in the SMILES, hydrogens last, ±0.1 kcal/mol)**

C=Cc1nc2ccc(C#N)cc2[nH]1:

conformer: shape; relative energy (kcal/mol)
- 1: C1-C2-C3-N4 179°; 0.00
- 2: C1-C2-C3-N4 0°; 0.18

Nc1ccc(/C=C/CCl)cc1:

conformer: shape | relative energy (kcal/mol)
- 1: H12-N1-C2-C3 -25°; C4-C5-C6-C7 178°; C6-C7-C8-Cl9 117° | 0.00
- 2: H12-N1-C2-C3 -27°; C4-C5-C6-C7 8°; C6-C7-C8-Cl9 -1° | 1.14

Nc1ccc(/C=C\CCl)cc1:

- 1: H12-N1-C2-C3 157°; C4-C5-C6-C7 145°; C6-C7-C8-Cl9 103° | 0.00
- 2: H12-N1-C2-C3 -158°; C4-C5-C6-C7 144°; C6-C7-C8-Cl9 102° | 0.06
- 3: H12-N1-C2-C3 -157°; C4-C5-C6-C7 39°; C6-C7-C8-Cl9 133° | 0.95